Isomers (calculated, isolated molecules, 298.15 K)

C12H21NO2 (±3 kJ/mol):

isomer: ΔH relative to the lowest isomer listed (kJ/mol)
C1CC[C@H]2CNCO[C@@]23CCOC[C@H]3C1: 31
CC(C)(C)[C@@]12CC[C@@H](N)[C@@H]1O[C@H](C=O)C2: 0

C11H8F3NO2 (±1.1 kJ/mol):

N#Cc1ccc(/C=C\OCOC(F)(F)F)cc1: 0
N#Cc1ccc(/C=C/OCOC(F)(F)F)cc1: 2